# Conformers of C[Si](C)(C)[C@@]12CCC[C@H]3CCCCC[C@@H]3[C@H]1CC2 (computed, gas phase, atoms numbered as in the SMILES, hydrogens last, machine-learned potential, ±0.004 eV)

conformer	shape	relative energy (eV)
1	C1-Si2-C5-C6 -55°	0.000
2	C1-Si2-C5-C6 -179°	0.039
3	C1-Si2-C5-C6 -173°	0.040
4	C1-Si2-C5-C6 -53°	0.057
5	C1-Si2-C5-C6 -177°	0.098